Acidities (calculated, gas phase, 298.15 K, ±1.9 kJ/mol)

CN(C)CC(=O)S(C)=O

| ion formed | atom | deprotonation enthalpy (kJ/mol) |
| --- | --- | --- |
| CN(C)[CH-]C(=O)S(C)=O | C | 1438.7 |
| [CH2-]S(=O)C(=O)CN(C)C | C | 1525.2 |

CN(C)CC(N)=O

| ion formed | atom | deprotonation enthalpy (kJ/mol) |
| --- | --- | --- |
| CN(C)CC([NH-])=O | N | 1513.6 |
| CN(C)[CH-]C(N)=O | C | 1571.6 |

COC(=O)C(=O)Cc1ccc(F)cc1

| ion formed | atom | deprotonation enthalpy (kJ/mol) |
| --- | --- | --- |
| COC(=O)C(=O)[CH-]c1ccc(F)cc1 | C | 1410.7 |

COC(=O)C(C)=O

| ion formed | atom | deprotonation enthalpy (kJ/mol) |
| --- | --- | --- |
| [CH2-]C(=O)C(=O)OC | C | 1491.3 |

COC(=O)CB(O)O

| ion formed | atom | deprotonation enthalpy (kJ/mol) |
| --- | --- | --- |
| COC(=O)[CH-]B(O)O | C | 1467.3 |
| COC(=O)CB([O-])O | O | 1484.3 |

COC(=O)CBr

| ion formed | atom | deprotonation enthalpy (kJ/mol) |
| --- | --- | --- |
| COC(=O)[CH-]Br | C | 1511.3 |